## Calculated enthalpies of isomers (gas phase, 298.15 K, ±2 kJ/mol)

### C5H10N4O3S

| isomer | enthalpy above the lowest of these (kJ/mol) |
| --- | --- |
| C[C@@H](CS(N)(=O)=O)c1nc(O)n[nH]1 | 0.0 |
| CN(CO)c1n[nH]c(S(C)(=O)=O)n1 | 109.6 |
| CCOc1c(S(N)(=O)=O)nnn1C | 174.1 |
| CCNNc1noc(S(C)(=O)=O)n1 | 296.8 |
| CC(C)(C)NS(=O)(=O)c1nnon1 | 316.8 |

### C12H14S

| isomer | enthalpy above the lowest of these (kJ/mol) |
| --- | --- |
| c1ccc2c(c1)C[C@@H]1SCCC[C@@H]21 | 0.0 |
| C=CCS/C=C/c1ccc(C)cc1 | 134.9 |
| C#Cc1ccc(C(C)C)cc1SC | 186.7 |
| CSCC#CCCc1ccccc1 | 192.8 |
| CC#C[C@@H]1CC[C@H](c2cccs2)C1 | 197.4 |